Proton affinities (calculated, isolated molecules, 298.15 K, machine-learned potential, ±2 kJ/mol):

**CN1CCC(C(=O)O)CC1**

ion formed: atom, proton affinity (kJ/mol)
C[NH+]1CCC(C(=O)O)CC1: N, 968

**c1cc(-c2ccn[nH]2)ccn1**

c1cc(-c2cc[nH+]cc2)[nH]n1: N, 937
c1cc(-c2cc[nH+][nH]2)ccn1: N, 895

**O=C(C[N+](=O)[O-])NCCO**

O=[N+]([O-])CC(=[OH+])NCCO: O, 885